Computed bond strengths (gas phase, 298.15 K, machine-learned potential, ±2 kJ/mol)

C=CCC(=O)NCC(C)C:

bond  radicals formed             bond dissociation enthalpy (kJ/mol)
C-C   [CH]=C + [CH2]C(=O)NCC(C)C  405
C-C   [CH2]C=C + CC(C)CN[C]=O     304
C-N   C=CC[C]=O + CC(C)C[NH]      405
C-N   C=CCC([NH])=O + [CH2]C(C)C  408
C-C   [CH2]NC(=O)CC=C + C[CH]C    340
C-C   C=CCC(=O)NC[CH]C + [CH3]    373
C-H   [CH]=CCC(=O)NCC(C)C + [H]   465
C-H   C=[C]CC(=O)NCC(C)C + [H]    452
C-H   C=C[CH]C(=O)NCC(C)C + [H]   358
N-H   C=CCC(=O)[N]CC(C)C + [H]    451
C-H   C=CCC(=O)N[CH]C(C)C + [H]   389
C-H   C=CCC(=O)NC[C](C)C + [H]    405
C-H   [CH2]C(C)CNC(=O)CC=C + [H]  423

C=CCC(=O)NCC(F)(F)F:

bond  radicals formed                bond dissociation enthalpy (kJ/mol)
C-C   [CH]=C + [CH2]C(=O)NCC(F)(F)F  409
C-C   [CH2]C=C + O=[C]NCC(F)(F)F     314
C-N   C=CC[C]=O + [NH]CC(F)(F)F      411
C-N   C=CCC([NH])=O + [CH2]C(F)(F)F  413
C-C   [CH2]NC(=O)CC=C + F[C](F)F     388
C-F   C=CCC(=O)NC[C](F)F + [F]       535
C-H   [CH]=CCC(=O)NCC(F)(F)F + [H]   466
C-H   C=[C]CC(=O)NCC(F)(F)F + [H]    453
C-H   C=C[CH]C(=O)NCC(F)(F)F + [H]   361
N-H   C=CCC(=O)[N]CC(F)(F)F + [H]    461
C-H   C=CCC(=O)N[CH]C(F)(F)F + [H]   395

C=CCC(=O)NCCC:

bond  radicals formed           bond dissociation enthalpy (kJ/mol)
C-C   [CH]=C + [CH2]C(=O)NCCC   407
C-C   [CH2]C=C + CCCN[C]=O      307
C-N   C=CC[C]=O + CCC[NH]       407
C-N   C=CCC([NH])=O + [CH2]CC   408
C-C   [CH2]NC(=O)CC=C + [CH2]C  346
C-C   [CH2]CNC(=O)CC=C + [CH3]  381
C-H   [CH]=CCC(=O)NCCC + [H]    466
C-H   C=[C]CC(=O)NCCC + [H]     452
C-H   C=C[CH]C(=O)NCCC + [H]    352
N-H   C=CCC(=O)[N]CCC + [H]     454
C-H   C=CCC(=O)N[CH]CC + [H]    390
C-H   C=CCC(=O)NC[CH]C + [H]    417
C-H   [CH2]CCNC(=O)CC=C + [H]   425

C=CCC(=O)NCCN:

bond  radicals formed           bond dissociation enthalpy (kJ/mol)
C-C   [CH]=C + [CH2]C(=O)NCCN   405
C-C   [CH2]C=C + NCCN[C]=O      304
C-N   C=CC[C]=O + [NH]CCN       407
C-N   C=CCC([NH])=O + [CH2]CN   413
C-C   [CH2]NC(=O)CC=C + [CH2]N  322
C-N   [CH2]CNC(=O)CC=C + [NH2]  368
C-H   [CH]=CCC(=O)NCCN + [H]    464
C-H   C=[C]CC(=O)NCCN + [H]     450
C-H   C=C[CH]C(=O)NCCN + [H]    346
N-H   C=CCC(=O)[N]CCN + [H]     454
C-H   C=CCC(=O)N[CH]CN + [H]    387
C-H   C=CCC(=O)NC[CH]N + [H]    380
N-H   C=CCC(=O)NCC[NH] + [H]    418

C=CCC(=O)NCCc1ccccc1:

bond  radicals formed                  bond dissociation enthalpy (kJ/mol)
C-C   [CH]=C + [CH2]C(=O)NCCc1ccccc1   407
C-C   [CH2]C=C + O=[C]NCCc1ccccc1      308
C-N   C=CC[C]=O + [NH]CCc1ccccc1       412
C-N   C=CCC([NH])=O + [CH2]Cc1ccccc1   415
C-C   [CH2]NC(=O)CC=C + [CH2]c1ccccc1  303
C-C   [CH2]CNC(=O)CC=C + [c]1ccccc1    441
C-H   [CH]=CCC(=O)NCCc1ccccc1 + [H]    465
C-H   C=[C]CC(=O)NCCc1ccccc1 + [H]     451
C-H   C=C[CH]C(=O)NCCc1ccccc1 + [H]    351
N-H   C=CCC(=O)[N]CCc1ccccc1 + [H]     459
C-H   C=CCC(=O)N[CH]Cc1ccccc1 + [H]    389
C-H   C=CCC(=O)NC[CH]c1ccccc1 + [H]    381
C-H   C=CCC(=O)NCCc1[c]cccc1 + [H]     470
C-H   C=CCC(=O)NCCc1c[c]ccc1 + [H]     469
C-H   C=CCC(=O)NCCc1cc[c]cc1 + [H]     472

C=CCC(=O)NCN:

bond  radicals formed          bond dissociation enthalpy (kJ/mol)
C-C   [CH]=C + [CH2]C(=O)NCN   407
C-C   [CH2]C=C + NCN[C]=O      307
C-N   C=CC[C]=O + [NH]CN       408
C-N   C=CCC([NH])=O + [CH2]N   393
C-N   [CH2]NC(=O)CC=C + [NH2]  346
C-H   [CH]=CCC(=O)NCN + [H]    466
C-H   C=[C]CC(=O)NCN + [H]     452
C-H   C=C[CH]C(=O)NCN + [H]    350
N-H   C=CCC(=O)[N]CN + [H]     457
C-H   C=CCC(=O)N[CH]N + [H]    396
N-H   C=CCC(=O)NC[NH] + [H]    429